# Electron affinities of radicals (computed, gas phase, 298.15 K, ±0.02 eV)

radical	anion	electron affinity (eV)
[C]#Cc1cc(CO)no1	[C-]#Cc1cc(CO)no1	3.840
C#Cc1cc(C[O])no1	C#Cc1cc(C[O-])no1	2.469